A relaxed molecule: computed positions (bohr); atoms in the order of the SMILES, hydrogens last

atom  x (bohr)  y (bohr)  z (bohr)
C1    -5.557    -3.320    1.792
C2    -3.052    -3.512    1.935
C3    -1.447    -4.909    0.075
C4    0.407     -3.174    -1.289
N5    2.143     -2.062    0.532
C6    3.169     0.038     0.030
C7    2.852     1.659     -2.287
C8    0.580     3.310     -2.087
C9    -1.464    3.338     -0.545
C10   -3.006    5.410     -1.370
C11   -1.773    6.468     -3.342
O12   0.425     5.213     -3.814
O13   4.782     1.139     1.667
C14   5.159     -0.182    3.984
H15   -6.607    -4.218    0.282
H16   -6.628    -2.273    3.180
H17   -2.056    -2.592    3.470
H18   -0.357    -6.364    1.053
H19   -2.649    -5.846    -1.316
H20   1.493     -4.291    -2.648
H21   -0.654    -1.746    -2.342
H22   4.528     2.833     -2.497
H23   2.707     0.458     -3.957
H24   -1.839    2.037     0.972
H25   -4.780    6.019     -0.590
H26   -2.169    8.044     -4.558
H27   6.470     0.967     5.060
H28   5.940     -2.050    3.630
H29   3.377     -0.393    4.990

Bonds of each atom but hydrogen, with their lengths:
C1: C2 2.516, H15 2.047, H16 2.042
C2: C1 2.516, C3 2.826, H17 2.048
C3: C2 2.826, C4 2.882, H18 2.064, H19 2.063
C4: C3 2.882, N5 2.751, H20 2.067, H21 2.067
N5: C4 2.751, C6 2.391
C6: N5 2.391, C7 2.845, O13 2.548
C7: C6 2.845, C8 2.816, H22 2.057, H23 2.062
C8: C7 2.816, C9 2.561, O12 2.574
C9: C8 2.561, C10 2.711, H24 2.033
C10: C9 2.711, C11 2.555, H25 2.031
C11: C10 2.555, O12 2.575, H26 2.030
O12: C8 2.574, C11 2.575
O13: C6 2.548, C14 2.694
C14: O13 2.694, H27 2.049, H28 2.055, H29 2.057

Double bonds: C1=C2, N5=C6
Aromatic bonds: C8:C9, C8:O12, C9:C10, C10:C11, C11:O12

N5=C6 E: C4 and O13 on opposite sides

SMILES: C=CCC/N=C(\Cc1ccco1)OC